Relaxed molecules: computed positions (Å); atoms in the order of the SMILES, hydrogens last

**CP(C)[C@@H]1[C@@H]2[C@@H](c3ccc([N+](=O)[O-])cc3)[C@@H]21**

C1: at (-2.809, -0.503, -3.471)
P2: at (-1.990, 0.797, -2.466)
C3: at (-1.451, 1.923, -3.813)
C4: at (-0.392, -0.062, -2.198)
C5: at (-0.133, -0.900, -0.981)
C6: at (-0.228, 0.161, 0.076)
C7: at (0.471, -0.063, 1.366)
C8: at (1.697, -0.731, 1.438)
C9: at (2.324, -0.938, 2.657)
C10: at (1.710, -0.467, 3.808)
N11: at (2.365, -0.685, 5.102)
O12: at (3.436, -1.275, 5.103)
O13: at (1.801, -0.263, 6.101)
C14: at (0.496, 0.200, 3.775)
C15: at (-0.116, 0.398, 2.546)
C16: at (0.594, 0.383, -1.159)
H17: at (-3.746, -0.118, -3.870)
H18: at (-3.038, -1.358, -2.836)
H19: at (-2.181, -0.834, -4.301)
H20: at (-0.924, 1.388, -4.606)
H21: at (-0.795, 2.690, -3.403)
H22: at (-2.322, 2.419, -4.241)
H23: at (0.068, -0.451, -3.106)
H24: at (0.255, -1.899, -0.897)
H25: at (-1.165, 0.704, 0.162)
H26: at (2.167, -1.094, 0.534)
H27: at (3.269, -1.451, 2.730)
H28: at (0.053, 0.550, 4.694)
H29: at (-1.064, 0.915, 2.499)
H30: at (1.651, 0.563, -1.243)

C6 [C@@H]: H25, C7, C16 clockwise seen from C5

**CC(C)(C)c1cc(CCl)n[nH]1**

C1: at (1.670, 0.749, 1.562)
C2: at (1.130, -0.325, 0.613)
C3: at (1.017, -1.659, 1.356)
C4: at (2.087, -0.484, -0.566)
C5: at (-0.223, 0.085, 0.100)
C6: at (-0.700, 0.311, -1.173)
C7: at (-2.058, 0.657, -1.003)
C8: at (-3.066, 1.017, -2.028)
Cl9: at (-3.371, -0.345, -3.160)
N10: at (-2.407, 0.650, 0.278)
N11: at (-1.278, 0.305, 0.924)
H12: at (1.024, 0.877, 2.431)
H13: at (2.660, 0.464, 1.921)
H14: at (1.750, 1.709, 1.055)
H15: at (0.619, -2.433, 0.701)
H16: at (0.362, -1.581, 2.224)
H17: at (2.001, -1.974, 1.706)
H18: at (2.193, 0.451, -1.114)
H19: at (1.733, -1.250, -1.255)
H20: at (3.070, -0.781, -0.201)
H21: at (-0.158, 0.220, -2.098)
H22: at (-4.009, 1.255, -1.550)
H23: at (-2.743, 1.848, -2.647)
H24: at (-1.300, 0.233, 1.923)